Computed bond dissociation enthalpies of C=CC(C)(C)CCl (gas phase, 298.15 K, ±1.8 kJ/mol)

{"bond": "C-C", "radicals_formed": "C=C[C](C)C + [CH2]Cl", "bond_dissociation_enthalpy_kj_per_mol": 301.1}
{"bond": "C-C", "radicals_formed": "C=C[C](C)CCl + [CH3]", "bond_dissociation_enthalpy_kj_per_mol": 306.4}
{"bond": "C-Cl", "radicals_formed": "[CH2]C(C)(C)C=C + [Cl]", "bond_dissociation_enthalpy_kj_per_mol": 358.5}
{"bond": "C-C", "radicals_formed": "[CH]=C + C[C](C)CCl", "bond_dissociation_enthalpy_kj_per_mol": 398.2}
{"bond": "C-H", "radicals_formed": "C=CC(C)(C)[CH]Cl + [H]", "bond_dissociation_enthalpy_kj_per_mol": 411.3}
{"bond": "C-H", "radicals_formed": "[CH2]C(C)(C=C)CCl + [H]", "bond_dissociation_enthalpy_kj_per_mol": 430.0}
{"bond": "C-H", "radicals_formed": "C=[C]C(C)(C)CCl + [H]", "bond_dissociation_enthalpy_kj_per_mol": 451.6}
{"bond": "C-H", "radicals_formed": "[CH]=CC(C)(C)CCl + [H]", "bond_dissociation_enthalpy_kj_per_mol": 463.3}